Bond strengths (calculated, gas phase, 298.15 K, machine-learned potential, ±0.4 kcal/mol)

CN(CS)N=O

| bond | radicals formed | bond dissociation enthalpy (kcal/mol) |
| --- | --- | --- |
| N-N | C[N]CS + [N]=O | 45.6 |
| C-N | C[N]N=O + [CH2]S | 63.2 |
| C-S | [CH2]N(C)N=O + [SH] | 64.1 |
| C-N | [CH3] + O=N[N]CS | 70.5 |
| S-H | CN(C[S])N=O + [H] | 88.4 |
| C-H | CN([CH]S)N=O + [H] | 88.4 |
| C-H | [CH2]N(CS)N=O + [H] | 91.5 |

C=CC(C)(C)CCC

| bond | radicals formed | bond dissociation enthalpy (kcal/mol) |
| --- | --- | --- |
| C-C | C=C[C](C)C + [CH2]CC | 71.9 |
| C-C | C=C[C](C)CCC + [CH3] | 72.7 |
| C-C | [CH2]CC(C)(C)C=C + [CH3] | 88.8 |
| C-C | [CH2]C(C)(C)C=C + [CH2]C | 88.8 |
| C-C | [CH]=C + CCC[C](C)C | 97.4 |
| C-H | C=CC(C)(C)C[CH]C + [H] | 98.1 |
| C-H | C=CC(C)(C)[CH]CC + [H] | 99.3 |
| C-H | [CH2]CCC(C)(C)C=C + [H] | 101.3 |
| C-H | [CH2]C(C)(C=C)CCC + [H] | 102.4 |
| C-H | C=[C]C(C)(C)CCC + [H] | 107.6 |
| C-H | [CH]=CC(C)(C)CCC + [H] | 110.6 |